Isomers of C6H8O5S (calculated, isolated molecules, 298.15 K, from a machine-learned potential, ±0.01 eV)

isomer,relative enthalpy (eV)
CS(=O)(=O)[C@@H]1C[C@H](C=O)C(=O)O1,0.064
CS(=O)(=O)[C@@H]1C[C@@H](C=O)C(=O)O1,0.000